Calculated tautomeric equilibria (isolated molecules, 298.15 K, ±0.02 eV)

tautomer A       tautomer B       ΔH (A to B) (eV)  ΔG (A to B) (eV)
CCCOC(=O)CC(C)C  CCCOC(O)=CC(C)C  1.115             1.107